Proton affinities, calculated (isolated molecules, 298.15 K, from a machine-learned potential, ±0.5 kcal/mol):

OC=CCBr

ion formed	atom	proton affinity (kcal/mol)
[OH2+]C=CCBr	O	179.8

CCc1scnc1O

ion formed	atom	proton affinity (kcal/mol)
CCc1sc[nH+]c1O	N	216.7
CCc1scnc1[OH2+]	O	175.9

CN(CCl)C(=O)CS

ion formed	atom	proton affinity (kcal/mol)
CN(CCl)C(=[OH+])CS	O	211.6
CN(CCl)C(=O)C[SH2+]	S	191.0

CCc1cc(F)no1

ion formed	atom	proton affinity (kcal/mol)
CCc1cc(F)[nH+]o1	N	201.8

c1cc(C2CC2)on1

ion formed	atom	proton affinity (kcal/mol)
c1cc(C2CC2)o[nH+]1	N	211.8